Isomers, computed (gas phase, 298.15 K, ±0.2 kcal/mol):

C12H14N2O4

| isomer | ΔH relative to the lowest isomer listed (kcal/mol) |
| --- | --- |
| O=[N+]([O-])[C@H]1CC[C@H](c2ccccc2)C[C@H]1[N+](=O)[O-] | 2.3 |
| O=[N+]([O-])[C@H]1CC[C@@H](c2ccccc2)C[C@H]1[N+](=O)[O-] | 1.8 |
| O=[N+]([O-])[C@H]1CC[C@@H](c2ccccc2)C[C@@H]1[N+](=O)[O-] | 1.5 |
| O=[N+]([O-])[C@H]1CC[C@H](c2ccccc2)C[C@@H]1[N+](=O)[O-] | 0.0 |

C10H12N2O2

| isomer | ΔH relative to the lowest isomer listed (kcal/mol) |
| --- | --- |
| CC(=O)N[C@H]1O[C@@H]1c1ccc(N)cc1 | 1.9 |
| CC(=O)N[C@H]1O[C@H]1c1ccc(N)cc1 | 0.0 |

C9H11F2NO3S2

| isomer | ΔH relative to the lowest isomer listed (kcal/mol) |
| --- | --- |
| FC(F)O[C@H]1[C@@H](CSc2cocn2)OC[C@H]1S | 2.0 |
| FC(F)O[C@H]1[C@H](S)CO[C@H]1CSc1cocn1 | 0.7 |
| FC(F)O[C@@H]1[C@@H](CSc2cocn2)OC[C@H]1S | 0.4 |
| FC(F)O[C@H]1[C@@H](S)CO[C@@H]1CSc1cocn1 | 0.0 |

C6H8O2

| isomer | ΔH relative to the lowest isomer listed (kcal/mol) |
| --- | --- |
| CC#C[C@H]1O[C@H]1CO | 1.0 |
| CC#C[C@H]1O[C@@H]1CO | 0.0 |

C7H14O

| isomer | ΔH relative to the lowest isomer listed (kcal/mol) |
| --- | --- |
| C/C=C(/O)CC(C)C | 0.1 |
| C/C=C(\O)CC(C)C | 0.0 |

C11H14O3

| isomer | ΔH relative to the lowest isomer listed (kcal/mol) |
| --- | --- |
| COC/C=C/[C@H](O)Oc1ccccc1 | 0.1 |
| COC/C=C\[C@H](O)Oc1ccccc1 | 0.0 |